Geometry and vibrations (calculated, gas phase, Å, at the energy minimum):

**CC(=O)N[C@]1(C)C[C@H](N(C)[C@H]2CC[C@@H](S(N)(=O)=O)S2)CN1, C12H24N4O3S2**

Frequencies (harmonic, cm-1): 16, 28, 40, 44, 50, 65, 77, 104, 124, 137, 165, 183, 199, 211, 228, 238, 267, 288, 294, 306, 320, 329, 334, 350, 365, 384, 404, 449, 459, 481, 494, 498, 505, 516, 530, 569, 578, 624, 652, 652, 704, 725, 738, 761, 780, 818, 867, 884, 890, 905, 935, 948, 957, 982, 985, 991, 1021, 1057, 1060, 1066, 1075, 1079, 1084, 1098, 1109, 1124, 1152, 1158, 1175, 1194, 1197, 1207, 1215, 1260, 1269, 1271, 1278, 1292, 1295, 1306, 1316, 1329, 1343, 1360, 1367, 1400, 1404, 1407, 1410, 1420, 1459, 1478, 1480, 1484, 1486, 1488, 1496, 1497, 1505, 1512, 1515, 1520, 1532, 1589, 1729, 2902, 2973, 3033, 3038, 3054, 3057, 3062, 3072, 3092, 3096, 3104, 3108, 3109, 3121, 3133, 3138, 3143, 3143, 3144, 3146, 3533, 3547, 3645, 3654
Zero-point energy: 999.1 kJ/mol
Entropy at 298.15 K (vibrations below 60 cm^-1 counted as 60): 656.2 J/(mol K)
Rotational constants (GHz): 0.647, 0.108, 0.103

45
CC(=O)N[C@]1(C)C[C@H](N(C)[C@H]2CC[C@@H](S(N)(=O)=O)S2)CN1
C -4.3083 -3.7852 0.0185
C -3.7079 -2.4176 -0.2000
O -3.5190 -1.9681 -1.3213
N -3.3899 -1.7277 0.9197
C -2.8310 -0.3757 0.9096
C -3.8756 0.6171 0.4248
C -1.5272 -0.3171 0.0787
C -0.5280 0.4017 0.9848
N 0.8655 0.0765 0.7132
C 1.7514 0.7100 1.6824
C 1.2344 0.3187 -0.6656
C 1.5171 1.7577 -1.1055
C 2.3645 1.6852 -2.3672
C 3.4709 0.6534 -2.1134
S 4.8972 1.4271 -1.3365
N 5.9027 0.2154 -0.9098
O 4.4690 2.0458 -0.1235
O 5.5624 2.1696 -2.3584
S 2.7545 -0.6415 -1.0829
C -0.9845 -0.0780 2.3633
N -2.4466 -0.0891 2.2980
H -3.7054 -4.5154 -0.5161
H -4.3688 -4.0642 1.0680
H -5.3058 -3.7966 -0.4152
H -3.5867 -2.1041 1.8301
H -3.4388 1.6139 0.3501
H -4.7123 0.6468 1.1236
H -4.2407 0.3178 -0.5547
H -1.7003 0.1689 -0.8779
H -1.1639 -1.3257 -0.1168
H -0.6951 1.4927 0.9315
H 1.6270 0.2293 2.6503
H 1.5516 1.7831 1.8013
H 2.7852 0.5913 1.3675
H 0.4491 -0.1051 -1.2866
H 0.5797 2.2851 -1.2873
H 2.0679 2.2814 -0.3278
H 1.7671 1.3283 -3.2071
H 2.7917 2.6488 -2.6440
H 3.8554 0.2323 -3.0410
H 6.3351 -0.2465 -1.6959
H 5.5016 -0.4146 -0.2295
H -0.6061 -1.0909 2.5215
H -0.6531 0.5467 3.1894
H -2.8062 0.8187 2.5577

**CC(=O)N[C@]1(C)C[C@H](N(C)[C@@H]2CC[C@H](S(N)(=O)=O)S2)CN1, C12H24N4O3S2**

Frequencies (harmonic, cm-1): 12, 32, 42, 44, 53, 64, 77, 104, 113, 166, 183, 192, 203, 223, 237, 242, 251, 269, 295, 302, 320, 343, 350, 357, 371, 391, 415, 438, 454, 457, 486, 498, 507, 515, 572, 579, 595, 616, 641, 651, 663, 679, 739, 777, 811, 830, 872, 885, 901, 924, 932, 940, 956, 977, 989, 1007, 1029, 1060, 1062, 1065, 1077, 1081, 1083, 1102, 1122, 1129, 1157, 1167, 1174, 1188, 1195, 1205, 1241, 1252, 1262, 1266, 1271, 1286, 1290, 1302, 1330, 1341, 1347, 1359, 1369, 1394, 1405, 1410, 1411, 1427, 1458, 1468, 1477, 1483, 1487, 1495, 1496, 1498, 1504, 1512, 1517, 1525, 1542, 1590, 1729, 2948, 2978, 2992, 3048, 3054, 3056, 3061, 3074, 3095, 3108, 3108, 3111, 3114, 3119, 3130, 3139, 3145, 3150, 3151, 3174, 3531, 3532, 3646, 3652
Zero-point energy: 1000.7 kJ/mol
Entropy at 298.15 K (vibrations below 60 cm^-1 counted as 60): 652.8 J/(mol K)
Rotational constants (GHz): 0.735, 0.106, 0.104

45
CC(=O)N[C@]1(C)C[C@H](N(C)[C@@H]2CC[C@H](S(N)(=O)=O)S2)CN1
C 5.0112 0.3694 1.5694
C 4.3006 -0.8452 1.0233
O 4.6277 -1.9777 1.3496
N 3.2967 -0.5982 0.1455
C 2.4598 -1.6675 -0.4461
C 3.2746 -2.4510 -1.4569
C 1.2090 -0.9979 -1.0307
C 0.1373 -1.0847 0.0792
N -0.4493 0.2091 0.4320
C -1.2727 0.0851 1.6331
C -1.1273 0.8086 -0.6781
C -1.4739 2.2817 -0.4951
C -2.5991 2.6355 -1.4555
C -3.6444 1.5193 -1.3763
S -4.8066 1.8298 -0.0375
N -5.7168 0.4851 0.1073
O -5.6766 2.8661 -0.4935
O -4.0703 1.9588 1.1786
S -2.7489 -0.0325 -1.1804
C 0.8896 -1.7321 1.2493
N 1.8867 -2.5372 0.5620
H 4.5255 1.3063 1.3054
H 5.0688 0.2794 2.6510
H 6.0276 0.3744 1.1808
H 3.0165 0.3570 0.0147
H 2.6596 -3.2435 -1.8777
H 3.6146 -1.7941 -2.2568
H 4.1424 -2.8931 -0.9726
H 0.8957 -1.5339 -1.9243
H 1.4164 0.0335 -1.3166
H -0.6580 -1.7757 -0.2387
H -0.6317 -0.1030 2.4902
H -1.9941 -0.7358 1.5430
H -1.8333 0.9957 1.8139
H -0.4993 0.6897 -1.5566
H -1.7933 2.4665 0.5259
H -0.5837 2.8806 -0.6867
H -2.2307 2.6676 -2.4816
H -3.0475 3.6025 -1.2289
H -4.2643 1.4777 -2.2705
H -6.3542 0.3477 -0.6629
H -5.1780 -0.3355 0.3475
H 0.2528 -2.3554 1.8730
H 1.3303 -0.9434 1.8732
H 2.6109 -2.8898 1.1760

**CC(=O)N[C@]1(C)C[C@H](N(C)[C@@H]2CC[C@@H](S(N)(=O)=O)S2)CN1, C12H24N4O3S2**

Frequencies (harmonic, cm-1): 15, 27, 31, 47, 52, 76, 92, 97, 110, 139, 169, 176, 187, 211, 216, 226, 248, 266, 273, 290, 303, 332, 348, 350, 367, 406, 422, 431, 433, 461, 471, 495, 516, 519, 548, 583, 600, 623, 643, 648, 662, 680, 700, 801, 814, 828, 872, 890, 905, 922, 933, 950, 963, 976, 998, 1016, 1027, 1039, 1059, 1063, 1075, 1091, 1094, 1099, 1122, 1135, 1147, 1161, 1168, 1190, 1192, 1216, 1233, 1239, 1252, 1263, 1268, 1280, 1292, 1304, 1326, 1339, 1344, 1360, 1373, 1402, 1404, 1410, 1412, 1434, 1458, 1462, 1475, 1485, 1488, 1494, 1498, 1499, 1501, 1510, 1520, 1528, 1539, 1585, 1732, 2991, 3008, 3043, 3055, 3057, 3066, 3068, 3070, 3077, 3078, 3095, 3102, 3113, 3120, 3124, 3132, 3135, 3139, 3141, 3154, 3536, 3537, 3641, 3651
Zero-point energy: 999.3 kJ/mol
Entropy at 298.15 K (vibrations below 60 cm^-1 counted as 60): 658.5 J/(mol K)
Rotational constants (GHz): 0.642, 0.106, 0.103

45
CC(=O)N[C@]1(C)C[C@H](N(C)[C@@H]2CC[C@@H](S(N)(=O)=O)S2)CN1
C -3.6305 -0.2479 3.9198
C -2.7387 0.8289 3.3503
O -2.1051 1.5831 4.0744
N -2.6930 0.8992 1.9953
C -1.9664 1.9590 1.2559
C -2.6872 3.2838 1.4277
C -1.8286 1.5002 -0.2023
C -0.4092 0.9004 -0.3203
N -0.3725 -0.3595 -1.0566
C -0.9888 -1.4916 -0.3812
C 0.8915 -0.6282 -1.6600
C 0.9123 -1.7795 -2.6525
C 2.3728 -2.0324 -2.9848
C 3.1244 -2.1220 -1.6537
S 4.8338 -1.6423 -1.8095
N 4.7330 -0.0629 -2.2515
O 5.4247 -1.7547 -0.5151
O 5.3790 -2.3381 -2.9342
S 2.2624 -1.0825 -0.4444
C 0.1056 0.9027 1.1310
N -0.5835 2.0628 1.6770
H -3.9434 -0.9804 3.1785
H -3.0998 -0.7475 4.7254
H -4.5138 0.2264 4.3440
H -3.3059 0.2937 1.4795
H -3.7058 3.2140 1.0461
H -2.7238 3.5518 2.4819
H -2.1526 4.0596 0.8839
H -2.5932 0.7757 -0.4820
H -1.9378 2.3534 -0.8682
H 0.2053 1.5982 -0.8881
H -1.3453 -2.2160 -1.1106
H -0.3080 -1.9967 0.3114
H -1.8485 -1.1441 0.1859
H 1.2246 0.2843 -2.1529
H 0.4733 -2.6689 -2.2008
H 0.3308 -1.5186 -3.5372
H 2.5260 -2.9386 -3.5655
H 2.7693 -1.1933 -3.5573
H 3.1878 -3.1456 -1.2829
H 5.3771 0.1254 -3.0061
H 4.8490 0.5600 -1.4655
H -0.1594 -0.0347 1.6356
H 1.1845 1.0308 1.1942
H -0.5266 2.1324 2.6855

**CC(=O)N[C@]1(C)C[C@H]2CNCC[C@]2([C@@H](O)[C@@H]2CCCCS2)[C@@H]1Cl, C17H29ClN2O2S**

Frequencies (harmonic, cm-1): 29, 43, 47, 56, 70, 87, 102, 124, 130, 140, 168, 174, 193, 212, 218, 239, 254, 266, 285, 295, 317, 322, 341, 347, 367, 373, 396, 401, 430, 454, 461, 483, 485, 496, 500, 525, 566, 596, 638, 650, 663, 692, 708, 716, 724, 782, 818, 825, 839, 844, 874, 886, 904, 910, 915, 939, 969, 976, 981, 989, 1000, 1016, 1018, 1038, 1042, 1059, 1073, 1090, 1096, 1101, 1110, 1117, 1144, 1149, 1156, 1175, 1188, 1200, 1204, 1214, 1216, 1247, 1250, 1260, 1269, 1296, 1298, 1302, 1308, 1314, 1320, 1335, 1342, 1343, 1360, 1368, 1377, 1382, 1387, 1394, 1397, 1402, 1405, 1409, 1426, 1429, 1472, 1479, 1484, 1492, 1492, 1494, 1498, 1500, 1504, 1507, 1508, 1514, 1516, 1542, 1740, 2975, 3015, 3030, 3032, 3034, 3037, 3039, 3041, 3044, 3053, 3054, 3063, 3078, 3082, 3086, 3089, 3092, 3095, 3097, 3108, 3116, 3136, 3145, 3149, 3153, 3172, 3510, 3621, 3747
Zero-point energy: 1195.7 kJ/mol
Entropy at 298.15 K (vibrations below 60 cm^-1 counted as 60): 660.9 J/(mol K)
Rotational constants (GHz): 0.400, 0.142, 0.130

52
CC(=O)N[C@]1(C)C[C@H]2CNCC[C@]2([C@@H](O)[C@@H]2CCCCS2)[C@@H]1Cl
C 3.7233 -1.7312 3.9902
C 3.5864 -0.8449 2.7732
O 4.4042 0.0268 2.5267
N 2.4812 -1.0808 2.0183
C 2.1830 -0.4038 0.7585
C 3.2674 -0.6830 -0.2724
C 1.9642 1.1012 1.0349
C 0.5311 1.1162 1.5265
C -0.1915 2.3990 1.8910
N -1.5201 2.1111 2.4438
C -2.2976 1.1643 1.6450
C -1.5551 -0.1209 1.2333
C -0.2531 0.2460 0.5171
C -0.5732 1.0002 -0.8060
O 0.6245 1.1104 -1.5706
C -1.6956 0.3844 -1.6597
C -1.4041 -1.0131 -2.1906
C -2.5111 -1.5615 -3.0859
C -2.7286 -0.7243 -4.3390
C -3.1774 0.6859 -3.9993
S -1.9696 1.5903 -3.0042
C 0.7845 -0.8747 0.2140
Cl 0.2838 -2.5060 0.7889
H 4.7334 -2.1316 4.0124
H 3.0057 -2.5489 4.0107
H 3.5886 -1.1179 4.8791
H 1.9387 -1.8980 2.2374
H 3.0259 -0.1710 -1.2027
H 4.2265 -0.3265 0.0951
H 3.3378 -1.7548 -0.4643
H 2.6851 1.4549 1.7671
H 2.0829 1.6659 0.1136
H 0.5345 0.5205 2.4495
H 0.3728 2.9521 2.6419
H -0.3009 3.0643 1.0325
H -1.3976 1.7244 3.3717
H -2.6542 1.6919 0.7571
H -3.1848 0.8990 2.2195
H -2.2068 -0.7577 0.6331
H -1.3069 -0.6896 2.1310
H -0.9119 2.0055 -0.5445
H 0.3804 1.4576 -2.4368
H -2.6150 0.3676 -1.0723
H -0.4621 -0.9949 -2.7440
H -1.2717 -1.6878 -1.3423
H -2.2658 -2.5865 -3.3658
H -3.4466 -1.6064 -2.5187
H -1.8045 -0.6796 -4.9194
H -3.4895 -1.1910 -4.9682
H -3.3164 1.2904 -4.8943
H -4.1250 0.6654 -3.4579
H 0.8907 -1.0091 -0.8540

**CC(=O)N[C@]1(C)C[C@H]2CNCC[C@@]2([C@H](O)[C@@H]2CCCCS2)[C@@H]1Cl, C17H29ClN2O2S**

Frequencies (harmonic, cm-1): 28, 32, 39, 55, 76, 80, 96, 106, 122, 144, 151, 179, 192, 196, 203, 208, 226, 251, 280, 282, 296, 308, 315, 323, 341, 352, 372, 382, 412, 415, 464, 470, 494, 507, 519, 528, 572, 608, 633, 643, 657, 696, 700, 727, 738, 763, 811, 826, 828, 859, 868, 892, 903, 912, 936, 947, 976, 980, 981, 999, 1005, 1013, 1035, 1044, 1049, 1058, 1059, 1078, 1080, 1096, 1111, 1125, 1141, 1148, 1152, 1172, 1184, 1196, 1206, 1221, 1241, 1243, 1257, 1260, 1264, 1284, 1287, 1290, 1304, 1316, 1318, 1335, 1340, 1344, 1356, 1366, 1374, 1379, 1393, 1395, 1399, 1404, 1406, 1411, 1414, 1438, 1470, 1479, 1481, 1486, 1488, 1488, 1492, 1495, 1496, 1498, 1512, 1522, 1527, 1535, 1743, 2941, 3008, 3021, 3026, 3031, 3031, 3033, 3043, 3052, 3055, 3063, 3065, 3070, 3076, 3078, 3082, 3086, 3100, 3102, 3107, 3109, 3115, 3136, 3138, 3138, 3141, 3553, 3600, 3744
Zero-point energy: 1192.4 kJ/mol
Entropy at 298.15 K (vibrations below 60 cm^-1 counted as 60): 670.0 J/(mol K)
Rotational constants (GHz): 0.274, 0.220, 0.170

52
CC(=O)N[C@]1(C)C[C@H]2CNCC[C@@]2([C@H](O)[C@@H]2CCCCS2)[C@@H]1Cl
C -1.5997 -2.4828 3.0043
C -1.5611 -1.0328 2.5795
O -2.5567 -0.3294 2.6046
N -0.3494 -0.5943 2.1438
C -0.0791 0.8010 1.8130
C -0.1198 1.6313 3.0948
C -1.0467 1.3316 0.7292
C -0.2083 1.9585 -0.3933
C -0.0057 3.4532 -0.1710
N 0.7029 4.0573 -1.2965
C 1.7508 3.1981 -1.8643
C 2.2824 2.1702 -0.8711
C 1.1568 1.2245 -0.3808
C 1.2385 -0.0572 -1.2500
O 1.3665 0.2776 -2.6260
C 0.1920 -1.1633 -1.0515
C 0.7722 -2.5095 -1.4825
C -0.1813 -3.6807 -1.2777
C -1.4641 -3.5489 -2.0876
C -2.2431 -2.3042 -1.7035
S -1.3249 -0.7736 -1.9910
C 1.3138 0.9625 1.1356
Cl 2.5091 -0.3088 1.5717
H -1.9164 -2.5304 4.0439
H -2.3492 -2.9977 2.4068
H -0.6425 -2.9888 2.8949
H 0.4518 -1.1758 2.3270
H -1.0899 1.5139 3.5729
H 0.6613 1.3027 3.7824
H 0.0324 2.6875 2.8718
H -1.6360 0.5087 0.3356
H -1.7505 2.0442 1.1570
H -0.7028 1.8309 -1.3584
H -0.9810 3.9314 -0.0678
H 0.5205 3.6012 0.7844
H 1.1051 4.9349 -1.0029
H 1.3575 2.6716 -2.7306
H 2.5629 3.8339 -2.2163
H 2.7185 2.6974 -0.0184
H 3.0846 1.5930 -1.3324
H 2.1944 -0.5121 -0.9792
H 0.5292 0.0913 -3.0654
H -0.0822 -1.2161 0.0012
H 1.0732 -2.4484 -2.5308
H 1.6787 -2.6775 -0.8940
H -0.4369 -3.7551 -0.2149
H 0.3268 -4.6084 -1.5432
H -1.2270 -3.5103 -3.1528
H -2.0971 -4.4238 -1.9233
H -2.5319 -2.3365 -0.6502
H -3.1518 -2.1997 -2.2944
H 1.7535 1.8577 1.5673

**CC(=O)N[C@]1(C)CC[C@H](N)[C@H]1F, C8H15FN2O**

Frequencies (harmonic, cm-1): 52, 82, 90, 113, 132, 189, 207, 241, 265, 298, 318, 323, 366, 403, 419, 488, 555, 581, 588, 641, 663, 718, 792, 874, 886, 910, 923, 958, 983, 1009, 1028, 1039, 1050, 1060, 1087, 1094, 1144, 1171, 1232, 1236, 1259, 1273, 1295, 1323, 1325, 1347, 1358, 1395, 1400, 1407, 1415, 1481, 1490, 1494, 1498, 1506, 1516, 1577, 1656, 1746, 3038, 3050, 3055, 3056, 3070, 3073, 3116, 3130, 3138, 3141, 3148, 3158, 3498, 3544, 3583
Zero-point energy: 614.7 kJ/mol
Entropy at 298.15 K (vibrations below 60 cm^-1 counted as 60): 460.4 J/(mol K)
Rotational constants (GHz): 1.360, 0.753, 0.612

27
CC(=O)N[C@]1(C)CC[C@H](N)[C@H]1F
C -1.7783 0.9663 -2.5345
C -1.4956 1.0914 -1.0552
O -1.8328 2.0786 -0.4230
N -0.8752 0.0152 -0.4994
C -0.3927 -0.0035 0.8848
C -1.5388 0.1002 1.8731
C 0.7249 1.0299 1.0773
C 1.8938 0.4644 0.2576
C 1.7070 -1.0704 0.2527
N 1.5636 -1.5728 -1.1208
C 0.3968 -1.3097 1.0084
F 0.6990 -1.5227 2.3470
H -2.8554 0.8980 -2.6734
H -1.4370 1.8718 -3.0297
H -1.3066 0.0976 -2.9890
H -0.4134 -0.6192 -1.1359
H -1.1610 0.0147 2.8892
H -2.0427 1.0547 1.7533
H -2.2587 -0.6995 1.6990
H 0.9826 1.0678 2.1358
H 0.4090 2.0209 0.7629
H 1.8447 0.8288 -0.7697
H 2.8605 0.7537 0.6634
H 2.5089 -1.5679 0.8025
H 1.6316 -2.5828 -1.1349
H 2.3210 -1.2239 -1.6934
H -0.1551 -2.1811 0.6518